# Computed conformers (gas phase, atoms numbered as in the SMILES, hydrogens last, ±0.4 kJ/mol)

## COc1cc2ccncc2cc1C(C)C

conformer: shape | ΔE (kJ/mol)
- 1: C1-O2-C3-C4 1°; C11-C12-C13-C14 -21° | 0.0
- 2: C1-O2-C3-C4 0°; C11-C12-C13-C14 117° | 4.0
- 3: C1-O2-C3-C4 0°; C11-C12-C13-C14 -65° | 4.2

## CN(CO)c1c(C(=O)c2cc3c(s2)SCC3)[nH]c2c1NCC2

- 1: C1-N2-C3-O4 -61°; N2-C3-O4-H28 74°; C1-N2-C5-C6 -61°; C5-C6-C7-O8 161°; C6-C7-C9-C10 -18°; hydrogen bond N20-H···O4 2.13 Å | 0.0
- 2: C1-N2-C3-O4 -60°; N2-C3-O4-H28 -70°; C1-N2-C5-C6 -111°; C5-C6-C7-O8 178°; C6-C7-C9-C10 175° | 0.1
- 3: C1-N2-C3-O4 171°; N2-C3-O4-H28 84°; C1-N2-C5-C6 -67°; C5-C6-C7-O8 161°; C6-C7-C9-C10 -18° | 4.2
- 4: C1-N2-C3-O4 84°; N2-C3-O4-H28 72°; C1-N2-C5-C6 -155°; C5-C6-C7-O8 -17°; C6-C7-C9-C10 -30°; hydrogen bond O4-H···O8 1.97 Å | 5.8
- 5: C1-N2-C3-O4 -80°; N2-C3-O4-H28 -70°; C1-N2-C5-C6 164°; C5-C6-C7-O8 -5°; C6-C7-C9-C10 152°; hydrogen bond O4-H···O8 1.93 Å | 7.2

## C=C[C@]12CSCC[C@H]1[C@H]2F

- 1: C1-C2-C3-C4 127° | 0.0
- 2: C1-C2-C3-C4 -120° | 1.5
- 3: C1-C2-C3-C4 -129° | 1.5
- 4: C1-C2-C3-C4 126° | 9.4
- 5: C1-C2-C3-C4 -115° | 10.2

## C=C[C@]12CSCC[C@H]1[C@@H]2F

- 1: C1-C2-C3-C4 115° | 0.0
- 2: C1-C2-C3-C4 -108° | 1.8
- 3: C1-C2-C3-C4 117° | 5.1
- 4: C1-C2-C3-C4 -114° | 7.1
- 5: C1-C2-C3-C4 111° | 8.6

## C=C[C@]12CSCC[C@@H]1[C@H]2F

- 1: C1-C2-C3-C4 168°; C2 on C3 axial; C9 on C3 equatorial; C9 on C8 equatorial | 0.0
- 2: C1-C2-C3-C4 -136°; C2 on C3 axial; C9 on C3 equatorial; C9 on C8 equatorial | 1.5
- 3: C1-C2-C3-C4 172° | 1.7
- 4: C1-C2-C3-C4 -9°; C2 on C3 axial; C9 on C3 equatorial; C9 on C8 equatorial | 2.0

## C=C[C@]12CSCC[C@@H]1[C@@H]2F

- 1: C1-C2-C3-C4 0° | 0.0
- 2: C1-C2-C3-C4 170° | 11.9
- 3: C1-C2-C3-C4 165°; C2 on C3 axial; C9 on C3 equatorial; C9 on C8 equatorial | 12.5
- 4: C1-C2-C3-C4 -118°; C2 on C3 axial; C9 on C3 equatorial; C9 on C8 equatorial | 13.9